Computed acidities of C=CCC(=O)OCCc1ccccc1 (gas phase, 298.15 K, from a machine-learned potential, ±0.6 kcal/mol)

{"ion_formed": "C=C[CH-]C(=O)OCCc1ccccc1", "atom": "C", "deprotonation_enthalpy_kcal_per_mol": 351.8}